**Bond dissociation enthalpy by substituent (calculated, isolated molecules, 298.15 K, from a machine-learned potential, ±2 kJ/mol)**

substituent,molecule,product,bond dissociation enthalpy (kJ/mol)
4-fluorophenyl,COC(CO)(OC)c1ccc(F)cc1,C[O] + CO[C](CO)c1ccc(F)cc1,338.6
dimethylphosphino,COC(CO)(OC)P(C)C,C[O] + CO[C](CO)P(C)C,343.8
methoxymethyl,COCC(CO)(OC)OC,COC[C](CO)OC + C[O],360.3
cyclopropyl,COC(CO)(OC)C1CC1,C[O] + CO[C](CO)C1CC1,372.1
methyl,COC(C)(CO)OC,C[O] + CO[C](C)CO,376.4

substituent	molecule	product	bond dissociation enthalpy (kJ/mol)
aminomethyl	NCc1ccc(F)cc1	NCc1[c]cc(F)cc1 + [H]	471.8
benzyl	Fc1ccc(Cc2ccccc2)cc1	Fc1c[c]c(Cc2ccccc2)cc1 + [H]	472.2
2-furyl	2-(4-fluorophenyl)furan, Fc1ccc(-c2ccco2)cc1	Fc1c[c]c(-c2ccco2)cc1 + [H]	477.4
chloro	Fc1ccc(Cl)cc1	Fc1c[c]c(Cl)cc1 + [H]	480.1
methylsulfonyl	CS(=O)(=O)c1ccc(F)cc1	CS(=O)(=O)c1[c]cc(F)cc1 + [H]	480.4

substituent,molecule,product,bond dissociation enthalpy (kJ/mol)
4-pyridyl,NC(O)(CCCl)c1ccncc1,N[C](CCCl)c1ccncc1 + [OH],344.3
4-methoxyphenyl,COc1ccc(C(N)(O)CCCl)cc1,COc1ccc([C](N)CCCl)cc1 + [OH],354.0
dimethylphosphino,CP(C)C(N)(O)CCCl,CP(C)[C](N)CCCl + [OH],367.8
difluoromethyl,NC(O)(CCCl)C(F)F,N[C](CCCl)C(F)F + [OH],387.8
trifluoromethoxy,NC(O)(CCCl)OC(F)(F)F,N[C](CCCl)OC(F)(F)F + [OH],410.4